Vibrations (computed, isolated molecules, harmonic)

CS[C@@H]1SC[C@H]2CC[C@@H]3CCC[C@@H]3C[C@H]21, C13H22S2

Vibrational wavenumbers, cm⁻¹: 36, 52, 90, 94, 136, 173, 185, 211, 236, 246, 269, 291, 305, 328, 343, 407, 423, 486, 513, 554, 565, 608, 635, 698, 729, 729, 766, 813, 830, 856, 872, 882, 921, 930, 939, 947, 975, 981, 986, 998, 1027, 1038, 1046, 1060, 1078, 1085, 1108, 1143, 1148, 1162, 1183, 1205, 1213, 1223, 1234, 1255, 1265, 1270, 1282, 1300, 1312, 1314, 1337, 1347, 1348, 1349, 1359, 1361, 1369, 1377, 1389, 1397, 1410, 1414, 1475, 1478, 1491, 1493, 1494, 1495, 1499, 1499, 1513, 3004, 3010, 3012, 3016, 3018, 3020, 3023, 3025, 3037, 3039, 3040, 3055, 3058, 3061, 3063, 3074, 3091, 3094, 3102, 3114, 3130, 3145
Zero-point energy: 868.0 kJ/mol
Entropy at 298.15 K (vibrations below 60 cm^-1 counted as 60): 504.6 J/(mol K)
Rotational constants (GHz): 0.764, 0.360, 0.277

COCOC(=O)OCP(C)C, C6H13O4P

Vibrational wavenumbers, cm⁻¹: 29, 50, 59, 72, 92, 149, 166, 185, 207, 216, 229, 244, 266, 337, 362, 406, 495, 582, 669, 707, 727, 740, 799, 802, 845, 913, 938, 959, 975, 979, 1005, 1125, 1130, 1186, 1216, 1246, 1295, 1316, 1319, 1319, 1332, 1364, 1443, 1460, 1462, 1474, 1480, 1486, 1487, 1500, 1520, 1528, 1789, 3023, 3032, 3036, 3042, 3077, 3102, 3117, 3126, 3128, 3138, 3143, 3147, 3162
Zero-point energy: 514.1 kJ/mol
Entropy at 298.15 K (vibrations below 60 cm^-1 counted as 60): 493.6 J/(mol K)
Rotational constants (GHz): 2.185, 0.398, 0.388

CC(C)[C@@H]1N[C@@H](F)C[C@@H]1S[C@H]1CC[C@@H]2[C@@H](COC[C@@H]2N)C1, C16H29FN2OS

Vibrational wavenumbers, cm⁻¹: 17, 27, 46, 82, 87, 101, 110, 140, 153, 174, 197, 222, 223, 232, 233, 245, 264, 269, 309, 340, 345, 355, 365, 380, 388, 403, 430, 439, 467, 480, 534, 543, 586, 603, 611, 627, 687, 737, 779, 813, 819, 839, 848, 858, 864, 872, 889, 926, 934, 945, 962, 976, 980, 985, 989, 996, 1010, 1024, 1030, 1039, 1070, 1079, 1109, 1117, 1124, 1126, 1136, 1143, 1144, 1152, 1170, 1190, 1204, 1217, 1217, 1235, 1248, 1264, 1271, 1286, 1296, 1303, 1310, 1323, 1335, 1339, 1341, 1347, 1353, 1355, 1360, 1369, 1371, 1377, 1386, 1393, 1404, 1406, 1407, 1418, 1424, 1428, 1442, 1461, 1477, 1483, 1488, 1496, 1497, 1503, 1506, 1515, 1517, 1524, 1656, 2962, 2977, 3007, 3008, 3010, 3017, 3018, 3027, 3028, 3033, 3038, 3055, 3056, 3070, 3072, 3074, 3082, 3089, 3098, 3101, 3105, 3108, 3111, 3112, 3123, 3142, 3492, 3576, 3609
Zero-point energy: 1173.2 kJ/mol
Entropy at 298.15 K (vibrations below 60 cm^-1 counted as 60): 620.3 J/(mol K)
Rotational constants (GHz): 0.535, 0.141, 0.129

CC(C)[C@@H]1N[C@H](F)C[C@@H]1S[C@@H]1CC[C@@H]2[C@@H](COC[C@@H]2N)C1, C16H29FN2OS

Vibrational wavenumbers, cm⁻¹: 23, 27, 34, 51, 93, 102, 119, 136, 155, 177, 196, 210, 222, 228, 244, 259, 269, 287, 302, 308, 335, 344, 358, 372, 396, 424, 425, 435, 468, 481, 492, 554, 589, 604, 622, 630, 655, 762, 785, 803, 825, 834, 851, 860, 866, 876, 902, 914, 932, 944, 970, 973, 974, 988, 995, 1010, 1018, 1024, 1028, 1044, 1064, 1075, 1090, 1103, 1117, 1129, 1131, 1146, 1153, 1165, 1184, 1206, 1208, 1212, 1223, 1240, 1243, 1252, 1267, 1275, 1287, 1304, 1316, 1320, 1321, 1330, 1335, 1338, 1341, 1350, 1354, 1371, 1372, 1381, 1391, 1397, 1406, 1409, 1413, 1417, 1424, 1433, 1441, 1464, 1481, 1483, 1488, 1494, 1500, 1502, 1506, 1509, 1516, 1517, 1657, 2966, 2984, 2991, 2992, 3009, 3013, 3016, 3023, 3028, 3031, 3038, 3048, 3052, 3062, 3066, 3085, 3086, 3091, 3093, 3093, 3102, 3102, 3110, 3115, 3147, 3155, 3494, 3578, 3598
Zero-point energy: 1172.5 kJ/mol
Entropy at 298.15 K (vibrations below 60 cm^-1 counted as 60): 622.4 J/(mol K)
Rotational constants (GHz): 0.615, 0.128, 0.123

C[P@@](CC(=O)O)c1nncc(Cn2cc3ccccc3n2)n1, C14H14N5O2P

Vibrational wavenumbers, cm⁻¹: 4, 20, 31, 37, 45, 57, 109, 124, 135, 157, 188, 196, 217, 233, 259, 280, 296, 310, 383, 410, 423, 426, 441, 472, 520, 545, 557, 571, 615, 618, 625, 662, 672, 707, 721, 733, 748, 768, 788, 800, 812, 831, 856, 857, 903, 909, 915, 921, 941, 945, 965, 990, 991, 1000, 1003, 1028, 1083, 1116, 1150, 1154, 1168, 1182, 1198, 1215, 1238, 1263, 1285, 1321, 1335, 1348, 1356, 1370, 1373, 1405, 1407, 1425, 1455, 1460, 1460, 1472, 1478, 1510, 1559, 1570, 1591, 1593, 1678, 1801, 3045, 3086, 3087, 3138, 3146, 3151, 3153, 3183, 3192, 3205, 3206, 3212, 3262, 3761
Zero-point energy: 715.5 kJ/mol
Entropy at 298.15 K (vibrations below 60 cm^-1 counted as 60): 606.0 J/(mol K)
Rotational constants (GHz): 0.795, 0.105, 0.104